Reaction thermochemistry, calculated (gas phase, 298.15 K, ±0.6 kcal/mol)

| reaction | ΔH (kcal/mol) | Gibbs energy of reaction (kcal/mol) | log10 K |
| --- | --- | --- | --- |
| C=C(C)CC(O)(O)CF + C = C=CCC(O)(O)CF + CC | 6.1 | 4.9 | -3.6 |
| C=C(C)CC(O)(O)CF + O = CC(CO)CC(O)(O)CF | -6.9 | 5.2 | -3.8 |
| C=CC(C)(O)O + ClCl = C=CC(O)(O)CCl + Cl | -27.8 | -27.1 | 19.9 |
| C=CC(C)(O)O + BrBr = CC(O)(O)C(Br)CBr | -27.9 | -16.2 | 11.9 |